**Computed tautomeric equilibria (isolated molecules, 298.15 K, ±0.6 kcal/mol)**

{"tautomer_a": "CN1CCCC1C(=O)Oc1c[nH]nn1", "tautomer_b": "CN1CCCC1C(=O)Oc1cnn[nH]1", "delta_h_a_to_b_kcal_per_mol": 1.9, "delta_g_a_to_b_kcal_per_mol": 1.9, "b_at_equilibrium": 4}
{"tautomer_a": "CN1CCCC1=C(O)Oc1cn[nH]n1", "tautomer_b": "CN1CCCC1C(=O)Oc1cnn[nH]1", "delta_h_a_to_b_kcal_per_mol": -15.7, "delta_g_a_to_b_kcal_per_mol": -15.7, "b_at_equilibrium": ">99"}
{"tautomer_a": "CN1CCCC1=C(O)Oc1cnn[nH]1", "tautomer_b": "CN1CCCC1C(=O)Oc1cnn[nH]1", "delta_h_a_to_b_kcal_per_mol": -22.5, "delta_g_a_to_b_kcal_per_mol": -22.5, "b_at_equilibrium": ">99"}
{"tautomer_a": "CN1CCCC1=C(O)Oc1c[nH]nn1", "tautomer_b": "CN1CCCC1C(=O)Oc1cnn[nH]1", "delta_h_a_to_b_kcal_per_mol": -18.7, "delta_g_a_to_b_kcal_per_mol": -19.0, "b_at_equilibrium": ">99"}